Reaction enthalpies from bond strengths (computed, gas phase, 298.15 K, bond dissociation enthalpies in kJ/mol, ±2 kJ/mol):

C#CC1CC(Cl)CO1 + C -> C#CC + ClC1CCOC1
Broken: C-C in C#CC1CC(Cl)CO1 492.7, C-H in C 438.0
Formed: C-C in C#CC 528.0, C-H in ClC1CCOC1 393.9
ΔH = 930.7 - 921.9 = 8.8 kJ/mol